# Vibrations, computed (gas phase, harmonic)

## COC(=O)c1nc(NC(C)=O)co1, C7H8N2O4

Harmonic vibrations (cm^-1): 25, 48, 53, 93, 107, 121, 157, 173, 218, 291, 320, 372, 375, 422, 486, 517, 606, 631, 644, 698, 778, 798, 798, 826, 961, 988, 1011, 1020, 1048, 1060, 1132, 1186, 1200, 1230, 1246, 1273, 1337, 1408, 1410, 1480, 1481, 1496, 1498, 1507, 1540, 1594, 1648, 1757, 1800, 3060, 3068, 3144, 3151, 3154, 3188, 3342, 3655
Zero-point energy: 98.1 kcal/mol
Entropy at 298.15 K (vibrations below 60 cm^-1 counted as 60): 475.8 J/(mol K)
Rotational constants (GHz): 2.653, 0.344, 0.306

## Cc1cc(N(O)B(O)O)c[nH]1, C5H9BN2O3

Harmonic vibrations (cm^-1): 28, 64, 88, 129, 155, 209, 239, 311, 331, 359, 385, 406, 448, 461, 529, 589, 596, 626, 653, 656, 683, 724, 797, 895, 979, 993, 1011, 1036, 1054, 1065, 1117, 1133, 1200, 1277, 1341, 1386, 1421, 1430, 1447, 1466, 1493, 1519, 1522, 1579, 1642, 3034, 3092, 3137, 3266, 3299, 3688, 3750, 3853, 3883
Zero-point energy: 97.9 kcal/mol
Entropy at 298.15 K (vibrations below 60 cm^-1 counted as 60): 439.5 J/(mol K)
Rotational constants (GHz): 2.712, 0.618, 0.511